Effects of one substituent, computed (isolated molecules, 298.15 K, ±0.02 eV)

Bond dissociation enthalpy:

| substituent | molecule | product | bond dissociation enthalpy (eV) |
| --- | --- | --- | --- |
| tert-butyl | COCC(C)CC(C)(C)C | COC[CH]CC(C)(C)C + [CH3] | 3.779 |
| dimethylamino | COCC(C)CN(C)C | COC[CH]CN(C)C + [CH3] | 3.868 |
| trifluoromethyl | COCC(C)CC(F)(F)F | COC[CH]CC(F)(F)F + [CH3] | 3.872 |
| cyclopropyl | COCC(C)CC1CC1 | COC[CH]CC1CC1 + [CH3] | 3.885 |
| nitro | COCC(C)C[N+](=O)[O-] | COC[CH]C[N+](=O)[O-] + [CH3] | 3.896 |
| methoxycarbonyl | COCC(C)CC(=O)OC | COC[CH]CC(=O)OC + [CH3] | 3.906 |
| acetamido | COCC(C)CNC(C)=O | COC[CH]CNC(C)=O + [CH3] | 3.938 |
| fluoro | COCC(C)CF | COC[CH]CF + [CH3] | 3.950 |

Proton affinity:

| substituent | molecule | product | proton affinity (eV) |
| --- | --- | --- | --- |
| trifluoromethoxy | Oc1cc(OC(F)(F)F)ccn1 | [OH2+]c1cc(OC(F)(F)F)ccn1 | 7.422 |
| mercapto | Oc1cc(S)ccn1 | [OH2+]c1cc(S)ccn1 | 7.627 |
| vinyl | C=Cc1ccnc(O)c1 | C=Cc1ccnc([OH2+])c1 | 7.719 |
| acetoxy | CC(=O)Oc1ccnc(O)c1 | CC(=O)Oc1ccnc([OH2+])c1 | 7.723 |
| 2-thienyl | Oc1cc(-c2cccs2)ccn1 | [OH2+]c1cc(-c2cccs2)ccn1 | 7.788 |
| phenyl | Oc1cc(-c2ccccc2)ccn1 | [OH2+]c1cc(-c2ccccc2)ccn1 | 7.791 |
| hydroxymethyl | OCc1ccnc(O)c1 | OCc1ccnc([OH2+])c1 | 7.820 |
| 2-furyl | Oc1cc(-c2ccco2)ccn1 | [OH2+]c1cc(-c2ccco2)ccn1 | 7.822 |